**Calculated reaction thermochemistry (isolated molecules, 298.15 K, machine-learned potential, ±0.7 kcal/mol)**

reaction,reaction enthalpy (kcal/mol),Gibbs energy of reaction (kcal/mol)
Cc1cc(Br)cc(C(=O)O)c1 + N (ammonia) -> Cc1cc(Br)cc(C(N)=O)c1 + O (water),-0.1,-0.3
NC(=O)c1cc(Br)cc(CCl)c1 + Cl (hydrogen chloride) -> Cc1cc(Br)cc(C(N)=O)c1 + ClCl (chlorine),26.4,25.3
Cc1cc(Cl)cc(C(N)=O)c1 + Br (hydrogen bromide) -> Cc1cc(Br)cc(C(N)=O)c1 + Cl (hydrogen chloride),-1.1,-1.1
Cc1cc(C(N)=O)cc(Br)c1Cl + Cl (hydrogen chloride) -> Cc1cc(Br)cc(C(N)=O)c1 + ClCl (chlorine),27.8,26.5